Computed proton affinity by substituent (isolated molecules, 298.15 K, ±1.9 kJ/mol):

{"substituent": "amino", "molecule": "C=CCCC(N)C#N", "product": "C=CCCC(N)C#[NH+]", "proton_affinity_kj_per_mol": 804}
{"substituent": "hydroxy", "molecule": "C=CCCC(O)C#N", "product": "C=CCCC(O)C#[NH+]", "proton_affinity_kj_per_mol": 788}
{"substituent": "H", "molecule": "C=CCCCC#N", "product": "C=CCCCC#[NH+]", "proton_affinity_kj_per_mol": 806}
{"substituent": "methyl", "molecule": "C=CCCC(C)C#N", "product": "C=CCCC(C)C#[NH+]", "proton_affinity_kj_per_mol": 814}
{"substituent": "tert-butyl", "molecule": "C=CCCC(C#N)C(C)(C)C", "product": "C=CCCC(C#[NH+])C(C)(C)C", "proton_affinity_kj_per_mol": 826}
{"substituent": "dimethylphosphino", "molecule": "C=CCCC(C#N)P(C)C", "product": "C=CCCC(C#[NH+])P(C)C", "proton_affinity_kj_per_mol": 829}
{"substituent": "cyano", "molecule": "C=CCCC(C#N)C#N", "product": "C=CCCC(C#N)C#[NH+]", "proton_affinity_kj_per_mol": 759}
{"substituent": "cyclopropyl", "molecule": "C=CCCC(C#N)C1CC1", "product": "C=CCCC(C#[NH+])C1CC1", "proton_affinity_kj_per_mol": 821}
{"substituent": "vinyl", "molecule": "C=CCCC(C#N)C=C", "product": "C=CCCC(C#[NH+])C=C", "proton_affinity_kj_per_mol": 813}
{"substituent": "cyanomethyl", "molecule": "C=CCCC(C#N)CC#N", "product": "C=CCCC(C#[NH+])CC#N", "proton_affinity_kj_per_mol": 780}